Bond dissociation enthalpy by substituent (calculated, gas phase, 298.15 K, from a machine-learned potential, ±0.5 kcal/mol)

substituent       molecule                       product                                bond dissociation enthalpy (kcal/mol)
vinyl             C=CC1COCO1                     C=C[C]1COCO1 + [H]                     80.1
4-nitrophenyl     O=[N+]([O-])c1ccc(C2COCO2)cc1  O=[N+]([O-])c1ccc([C]2COCO2)cc1 + [H]  80.6
formyl            O=CC1COCO1                     O=C[C]1COCO1 + [H]                     81.1
isopropenyl       C=C(C)C1COCO1                  C=C(C)[C]1COCO1 + [H]                  81.4
2-thienyl         c1csc(C2COCO2)c1               c1csc([C]2COCO2)c1 + [H]               81.6
4-pyridyl         c1cc(C2COCO2)ccn1              c1cc([C]2COCO2)ccn1 + [H]              82.3
2-furyl           c1coc(C2COCO2)c1               c1coc([C]2COCO2)c1 + [H]               82.4
4-chlorophenyl    Clc1ccc(C2COCO2)cc1            Clc1ccc([C]2COCO2)cc1 + [H]            82.5
acetyl            CC(=O)C1COCO1                  CC(=O)[C]1COCO1 + [H]                  82.7
phenyl            c1ccc(C2COCO2)cc1              c1ccc([C]2COCO2)cc1 + [H]              82.8
4-methylphenyl    Cc1ccc(C2COCO2)cc1             Cc1ccc([C]2COCO2)cc1 + [H]             83.0
4-fluorophenyl    Fc1ccc(C2COCO2)cc1             Fc1ccc([C]2COCO2)cc1 + [H]             83.3
4-methoxyphenyl   COc1ccc(C2COCO2)cc1            COc1ccc([C]2COCO2)cc1 + [H]            83.4
ethynyl           C#CC1COCO1                     C#C[C]1COCO1 + [H]                     84.1
dihydroxyboryl    OB(O)C1COCO1                   OB(O)[C]1COCO1 + [H]                   84.4
carboxy           O=C(O)C1COCO1                  O=C(O)[C]1COCO1 + [H]                  86.5
cyano             N#CC1COCO1                     N#C[C]1COCO1 + [H]                     86.7
silyl             [SiH3]C1COCO1                  [SiH3][C]1COCO1 + [H]                  87.6
trimethylsilyl    C[Si](C)(C)C1COCO1             C[Si](C)(C)[C]1COCO1 + [H]             88.2
chloromethyl      ClCC1COCO1                     ClC[C]1COCO1 + [H]                     92.9
cyclopropyl       C1OCC(C2CC2)O1                 C1OC[C](C2CC2)O1 + [H]                 93.4
methylthio        CSC1COCO1                      CS[C]1COCO1 + [H]                      93.4
mercapto          SC1COCO1                       S[C]1COCO1 + [H]                       93.9
cyclobutyl        C1CC(C2COCO2)C1                C1CC([C]2COCO2)C1 + [H]                94.1
nitro             O=[N+]([O-])C1COCO1            O=[N+]([O-])[C]1COCO1 + [H]            94.2
benzyl            c1ccc(CC2COCO2)cc1             c1ccc(C[C]2COCO2)cc1 + [H]             94.6
2-oxopropyl       CC(=O)CC1COCO1                 CC(=O)C[C]1COCO1 + [H]                 94.9
carboxymethyl     O=C(O)CC1COCO1                 O=C(O)C[C]1COCO1 + [H]                 95.2
methoxymethyl     COCC1COCO1                     COC[C]1COCO1 + [H]                     95.4
difluoromethyl    FC(F)C1COCO1                   FC(F)[C]1COCO1 + [H]                   95.7
cyanomethyl       N#CCC1COCO1                    N#CC[C]1COCO1 + [H]                    95.9
amino             NC1COCO1                       N[C]1COCO1 + [H]                       96.0
propargyl         C#CCC1COCO1                    C#CC[C]1COCO1 + [H]                    96.2
methylsulfonyl    CS(=O)(=O)C1COCO1              CS(=O)(=O)[C]1COCO1 + [H]              96.6
chloro            ClC1COCO1                      Cl[C]1COCO1 + [H]                      97.0
bromo             BrC1COCO1                      Br[C]1COCO1 + [H]                      97.1
hydroxy           OC1COCO1                       O[C]1COCO1 + [H]                       97.6
acetoxy           CC(=O)OC1COCO1                 CC(=O)O[C]1COCO1 + [H]                 99.6
trifluoromethoxy  FC(F)(F)OC1COCO1               FC(F)(F)O[C]1COCO1 + [H]               100.7
fluoro            FC1COCO1                       F[C]1COCO1 + [H]                       101.7

substituent      molecule                      product                               bond dissociation enthalpy (kcal/mol)
dimethylamino    CN(C)c1cc2ccc(S)cc2o1         CN(C)c1cc2c[c]c(S)cc2o1 + [H]         113.1
methoxy          COc1cc2ccc(S)cc2o1            COc1cc2c[c]c(S)cc2o1 + [H]            113.2
acetamido        CC(=O)Nc1cc2ccc(S)cc2o1       CC(=O)Nc1cc2c[c]c(S)cc2o1 + [H]       113.2
tert-butyl       CC(C)(C)c1cc2ccc(S)cc2o1      CC(C)(C)c1cc2c[c]c(S)cc2o1 + [H]      113.2
acetoxy          CC(=O)Oc1cc2ccc(S)cc2o1       CC(=O)Oc1cc2c[c]c(S)cc2o1 + [H]       113.2
amino            Nc1cc2ccc(S)cc2o1             Nc1cc2c[c]c(S)cc2o1 + [H]             113.2
hydroxy          Oc1cc2ccc(S)cc2o1             Oc1cc2c[c]c(S)cc2o1 + [H]             113.2
ethyl            CCc1cc2ccc(S)cc2o1            CCc1cc2c[c]c(S)cc2o1 + [H]            113.2
fluoro           Fc1cc2ccc(S)cc2o1             Fc1cc2c[c]c(S)cc2o1 + [H]             113.3
methyl           Cc1cc2ccc(S)cc2o1             Cc1cc2c[c]c(S)cc2o1 + [H]             113.3
aminomethyl      NCc1cc2ccc(S)cc2o1            NCc1cc2c[c]c(S)cc2o1 + [H]            113.3
phenyl           Sc1ccc2cc(-c3ccccc3)oc2c1     Sc1[c]cc2cc(-c3ccccc3)oc2c1 + [H]     113.3
methylthio       CSc1cc2ccc(S)cc2o1            CSc1cc2c[c]c(S)cc2o1 + [H]            113.3
vinyl            C=Cc1cc2ccc(S)cc2o1           C=Cc1cc2c[c]c(S)cc2o1 + [H]           113.3
hydroxymethyl    OCc1cc2ccc(S)cc2o1            OCc1cc2c[c]c(S)cc2o1 + [H]            113.3
H                Sc1ccc2ccoc2c1                Sc1[c]cc2ccoc2c1 + [H]                113.4
chloro           Sc1ccc2cc(Cl)oc2c1            Sc1[c]cc2cc(Cl)oc2c1 + [H]            113.4
bromo            Sc1ccc2cc(Br)oc2c1            Sc1[c]cc2cc(Br)oc2c1 + [H]            113.4
mercapto         Sc1ccc2cc(S)oc2c1             Sc1[c]cc2cc(S)oc2c1 + [H]             113.4
ethynyl          C#Cc1cc2ccc(S)cc2o1           C#Cc1cc2c[c]c(S)cc2o1 + [H]           113.4
carbamoyl        NC(=O)c1cc2ccc(S)cc2o1        NC(=O)c1cc2c[c]c(S)cc2o1 + [H]        113.4
acetyl           CC(=O)c1cc2ccc(S)cc2o1        CC(=O)c1cc2c[c]c(S)cc2o1 + [H]        113.4
methoxycarbonyl  COC(=O)c1cc2ccc(S)cc2o1       COC(=O)c1cc2c[c]c(S)cc2o1 + [H]       113.5
formyl           O=Cc1cc2ccc(S)cc2o1           O=Cc1cc2c[c]c(S)cc2o1 + [H]           113.5
isopropyl        CC(C)c1cc2ccc(S)cc2o1         CC(C)c1cc2c[c]c(S)cc2o1 + [H]         113.5
carboxy          O=C(O)c1cc2ccc(S)cc2o1        O=C(O)c1cc2c[c]c(S)cc2o1 + [H]        113.5
methylsulfonyl   CS(=O)(=O)c1cc2ccc(S)cc2o1    CS(=O)(=O)c1cc2c[c]c(S)cc2o1 + [H]    113.6
trifluoromethyl  FC(F)(F)c1cc2ccc(S)cc2o1      FC(F)(F)c1cc2c[c]c(S)cc2o1 + [H]      113.6
cyano            N#Cc1cc2ccc(S)cc2o1           N#Cc1cc2c[c]c(S)cc2o1 + [H]           113.7
nitro            O=[N+]([O-])c1cc2ccc(S)cc2o1  O=[N+]([O-])c1cc2c[c]c(S)cc2o1 + [H]  113.7
cyclopropyl      Sc1ccc2cc(C3CC3)oc2c1         Sc1[c]cc2cc(C3CC3)oc2c1 + [H]         113.7
benzyl           Sc1ccc2cc(Cc3ccccc3)oc2c1     Sc1[c]cc2cc(Cc3ccccc3)oc2c1 + [H]     113.8